Acidities (computed, isolated molecules, 298.15 K, ±2 kJ/mol)

C#CCc1cc(-c2ccncc2)[nH]n1:

ion formed: atom, deprotonation enthalpy (kJ/mol)
C#CCc1cc(-c2ccncc2)[n-]n1: N, 1411.5
[C-]#CCc1cc(-c2ccncc2)[nH]n1: C, 1563.4

C#CCc1cc(Br)[nH]n1:

C#CCc1cc(Br)[n-]n1: N, 1422.0
[C-]#CCc1cc(Br)[nH]n1: C, 1569.6

C#CCc1cc[nH]n1:

C#CCc1cc[n-]n1: N, 1469.4
[C-]#CCc1cc[nH]n1: C, 1583.5

C#CCc1ccn[nH]1:

C#CCc1ccn[n-]1: N, 1468.6
[C-]#CCc1ccn[nH]1: C, 1534.4

C#Cc1cc(-c2ccc(F)cc2)n[nH]1:

C#Cc1cc(-c2ccc(F)cc2)n[n-]1: N, 1414.4
[C-]#Cc1cc(-c2ccc(F)cc2)n[nH]1: C, 1507.0

C#Cc1cc(-c2ccc(OC)cc2)[nH]n1:

C#Cc1cc(-c2ccc(OC)cc2)[n-]n1: N, 1423.1
[C-]#Cc1cc(-c2ccc(OC)cc2)[nH]n1: C, 1563.8

C#Cc1cc(-c2ccccc2)[nH]n1:

C#Cc1cc(-c2ccccc2)[n-]n1: N, 1416.9
[C-]#Cc1cc(-c2ccccc2)[nH]n1: C, 1559.2

C#Cc1cc(-c2ccccc2)n[nH]1:

C#Cc1cc(-c2ccccc2)n[n-]1: N, 1422.2
[C-]#Cc1cc(-c2ccccc2)n[nH]1: C, 1513.2

C#Cc1cc(Br)[nH]n1:

C#Cc1cc(Br)[n-]n1: N, 1400.8
[C-]#Cc1cc(Br)[nH]n1: C, 1546.5

C#Cc1cc(C#N)[nH]n1:

C#Cc1cc(C#N)[n-]n1: N, 1365.8
[C-]#Cc1cc(C#N)[nH]n1: C, 1523.0

C#Cc1cc(C#N)n[nH]1:

C#Cc1cc(C#N)n[n-]1: N, 1372.8
[C-]#Cc1cc(C#N)n[nH]1: C, 1479.7

C#Cc1cc(C(F)(F)F)[nH]n1:

C#Cc1cc(C(F)(F)F)[n-]n1: N, 1386.3
[C-]#Cc1cc(C(F)(F)F)[nH]n1: C, 1536.0